**Computed conformers of CC(=O)NC[C@@H](O)CF (isolated molecules, atoms numbered as in the SMILES, hydrogens last, ±0.004 eV)**

conformer,shape,energy above the lowest (eV)
1,C1-C2-N4-C5 173°; C2-N4-C5-C6 71°; N4-C5-C6-O7 -80°; C5-C6-O7-H17 33°; C5-C6-C8-F9 52°; hydrogen bond O7-H···O3 1.83 Å,0.000
2,C1-C2-N4-C5 -176°; C2-N4-C5-C6 -69°; N4-C5-C6-O7 84°; C5-C6-O7-H17 -38°; C5-C6-C8-F9 66°; hydrogen bond O7-H···O3 1.82 Å,0.016
3,C1-C2-N4-C5 179°; C2-N4-C5-C6 -94°; N4-C5-C6-O7 -60°; C5-C6-O7-H17 172°; C5-C6-C8-F9 -178°,0.038
4,C1-C2-N4-C5 -176°; C2-N4-C5-C6 82°; N4-C5-C6-O7 -48°; C5-C6-O7-H17 -26°; C5-C6-C8-F9 -48°; hydrogen bond O7-H···O3 1.99 Å,0.064
5,C1-C2-N4-C5 -171°; C2-N4-C5-C6 87°; N4-C5-C6-O7 63°; C5-C6-O7-H17 177°; C5-C6-C8-F9 -177°,0.084